Calculated heats of reaction (isolated molecules, 298.15 K, ±0.5 to 1 kcal/mol)

reaction	type	ΔH (kcal/mol)
N#CCOCc1ccco1 + O[N+](=O)[O-] -> N#CCOCc1occc1[N+](=O)[O-] + O	nitration of the aromatic ring with nitric acid	-26.3
N#CCOCc1ccco1 + ClCl -> N#CC(Cl)OCc1ccco1 + Cl	chlorination of a saturated carbon	-25.8
N#CCOCc1ccco1 + ClCl -> N#CCOCc1occc1Cl + Cl	chlorination of the aromatic ring	-26.1
N#CCOCc1ccco1 + ClCl -> N#CCOCc1cc(Cl)co1 + Cl	chlorination of the aromatic ring	-25.5
N#CCOCc1ccco1 + C -> COCC#N + Cc1ccco1	exchange of groups with methane	3.8
N#CCOCc1ccco1 + O[N+](=O)[O-] -> N#CCOCc1cc([N+](=O)[O-])co1 + O	nitration of the aromatic ring with nitric acid	-25.9
N#CCOCc1ccco1 + O -> NC(=O)COCc1ccco1	addition of water to the C≡N bond	-21.3
N#CCOCc1ccco1 + C -> C#N + CCOCc1ccco1	exchange of groups with methane	5.8
C#CCC=Cc1cccc(F)c1 + C -> C#CCC=C + Cc1cccc(F)c1	exchange of groups with methane	6.8
C#CCC=Cc1cccc(F)c1 + O -> C#CCC(O)Cc1cccc(F)c1	addition of water to the C=C bond	-10.4
C#CCC=Cc1cccc(F)c1 + [H][H] -> C#CCCCc1cccc(F)c1	hydrogenation of the C=C bond	-27.7
C#CCC=Cc1cccc(F)c1 + Br -> C#CCC(Br)Cc1cccc(F)c1	addition of hydrogen bromide to the C=C bond	-15.6
C#CCC=Cc1cccc(F)c1 + [H][H] -> C=CCC=Cc1cccc(F)c1	hydrogenation of the C#C bond to C=C	-40.3
C#CCC=Cc1cccc(F)c1 + C=CC=C -> C#CCC1CC=CCC1c1cccc(F)c1	Diels-Alder reaction with 1,3-butadiene	-38.9
C#CCC=Cc1cccc(F)c1 + ClCl -> C#CCC=Cc1cc(F)cc(Cl)c1 + Cl	chlorination of the aromatic ring	-28.7
C#CCC=Cc1cccc(F)c1 + ClCl -> C#CCC=Cc1cccc(F)c1Cl + Cl	chlorination of the aromatic ring	-26.1
CC(C)c1ccc(C2CC2)cn1 + ClCl -> CC(C)c1ccc(C2CC2)c(Cl)n1 + Cl	chlorination of the aromatic ring	-31.0
CC(C)c1ccc(C2CC2)cn1 + [H][H] -> CC(C)c1ccc(C(C)C)nc1	opening of the three-membered ring with hydrogen	-36.7
CC(C)c1ccc(C2CC2)cn1 + O[N+](=O)[O-] -> CC(C)c1ncc(C2CC2)cc1[N+](=O)[O-] + O	nitration of the aromatic ring with nitric acid	-26.7
CC(C)c1ccc(C2CC2)cn1 + ClCl -> CC(C)c1cc(Cl)c(C2CC2)cn1 + Cl	chlorination of the aromatic ring	-29.3
CC(C)c1ccc(C2CC2)cn1 + O[N+](=O)[O-] -> CC(C)c1ccc(C2CC2)c([N+](=O)[O-])n1 + O	nitration of the aromatic ring with nitric acid	-28.2
CC(C)c1ccc(C2CC2)cn1 + ClCl -> CC(C)(Cl)c1ccc(C2CC2)cn1 + Cl	chlorination of a saturated carbon	-30.2
CC(C)c1ccc(C2CC2)cn1 + ClCl -> CC(C)c1ccc(C2CC2Cl)cn1 + Cl	chlorination of a saturated carbon	-27.2
OC(O)CC(F)F + ClCl -> OC(O)(Cl)CC(F)F + Cl	chlorination of a saturated carbon	-33.1
OC(O)CC(F)F -> OC=CC(F)F + O	loss of water	16.8
OC(O)CC(F)F -> O=C(O)CC(F)F + [H][H]	loss of hydrogen from the alcohol	3.8
OC(O)CC(F)F + C -> CCC(O)O + FCF	exchange of groups with methane	9.1
OC(O)CC(F)F + C -> CCC(F)F + OCO	exchange of groups with methane	7.4
OC(O)CC(F)F + ClCl -> OC(O)C(Cl)C(F)F + Cl	chlorination of a saturated carbon	-26.4
CC(C(=O)O)P(C)C + CO -> COC(=O)C(C)P(C)C + O	esterification with methanol	-5.1
CC(C(=O)O)P(C)C + C -> CC(C)P(C)C + O=CO	exchange of groups with methane	10.8
CC(C(=O)O)P(C)C -> CCP(C)C + O=C=O	loss of carbon dioxide	-4.9
CC(C(=O)O)P(C)C + C -> CC + CP(C)CC(=O)O	exchange of groups with methane	3.2
CC(C(=O)O)P(C)C + ClCl -> CP(C)C(CCl)C(=O)O + Cl	chlorination of a saturated carbon	-27.7
CC(C(=O)O)P(C)C + CN -> CNC(=O)C(C)P(C)C + O	condensation of the acid with methylamine	-6.3
CC(C(=O)O)P(C)C + ClCl -> CC(C(=O)O)P(C)CCl + Cl	chlorination of a saturated carbon	-25.8
COc1cccc(S(=O)(=O)NC[N+](=O)[O-])c1 + O[N+](=O)[O-] -> COc1ccc([N+](=O)[O-])c(S(=O)(=O)NC[N+](=O)[O-])c1 + O	nitration of the aromatic ring with nitric acid	-24.9
COc1cccc(S(=O)(=O)NC[N+](=O)[O-])c1 + ClCl -> COc1cc(Cl)cc(S(=O)(=O)NC[N+](=O)[O-])c1 + Cl	chlorination of the aromatic ring	-28.2
COc1cccc(S(=O)(=O)NC[N+](=O)[O-])c1 + 3 [H][H] -> COc1cccc(S(=O)(=O)NCN)c1 + 2 O	reduction of the nitro group with hydrogen	-104.5
COc1cccc(S(=O)(=O)NC[N+](=O)[O-])c1 + ClCl -> COc1ccc(Cl)c(S(=O)(=O)NC[N+](=O)[O-])c1 + Cl	chlorination of the aromatic ring	-25.5
COc1cccc(S(=O)(=O)NC[N+](=O)[O-])c1 + O[N+](=O)[O-] -> COc1cccc(S(=O)(=O)NC[N+](=O)[O-])c1[N+](=O)[O-] + O	nitration of the aromatic ring with nitric acid	-20.6
COc1cccc(S(=O)(=O)NC[N+](=O)[O-])c1 + ClCl -> O=[N+]([O-])CNS(=O)(=O)c1cccc(OCCl)c1 + Cl	chlorination of a saturated carbon	-29.0
COc1cccc(S(=O)(=O)NC[N+](=O)[O-])c1 + ClCl -> COc1cccc(S(=O)(=O)NC(Cl)[N+](=O)[O-])c1 + Cl	chlorination of a saturated carbon	-22.6